# Conformers (calculated, isolated molecules, atoms numbered as in the SMILES, hydrogens last, machine-learned potential, ±0.1 kcal/mol)

## N/C=C\CF

conformer	shape	relative energy (kcal/mol)
1	H6-N1-C2-C3 -29°; C2-C3-C4-F5 58°	0.00
2	H6-N1-C2-C3 -7°; C2-C3-C4-F5 -66°	0.95

## N/C=C\CN

conformer	shape	relative energy (kcal/mol)
1	H6-N1-C2-C3 27°; C2-C3-C4-N5 -51°; C3-C4-N5-H12 -178°; hydrogen bond N1-H···N5 2.17 Å	0.00
2	H6-N1-C2-C3 19°; C2-C3-C4-N5 -138°; C3-C4-N5-H12 -180°	2.63
3	H6-N1-C2-C3 20°; C2-C3-C4-N5 -115°; C3-C4-N5-H12 -64°	2.70